Calculated interaction energies (isolated molecules, molecules kept rigid in the shapes that they have in contact, zero with the same shapes far apart, machine-learned potential, ±0.1 kcal/mol)

COCN1CC1 and acetylene (C#C), N···H

{"distance_angstrom": 1.78, "energy_kcal_per_mol": -1.8}
{"distance_angstrom": 1.98, "energy_kcal_per_mol": -3.9}
{"distance_angstrom": 2.18, "energy_kcal_per_mol": -4.4}
{"distance_angstrom": 2.38, "energy_kcal_per_mol": -4.2}
{"distance_angstrom": 2.58, "energy_kcal_per_mol": -3.7}
{"distance_angstrom": 2.88, "energy_kcal_per_mol": -2.8}
{"distance_angstrom": 3.18, "energy_kcal_per_mol": -2.0}
{"distance_angstrom": 3.68, "energy_kcal_per_mol": -1.2}
{"distance_angstrom": 4.18, "energy_kcal_per_mol": -0.7}
{"distance_angstrom": 5.18, "energy_kcal_per_mol": -0.3}
{"distance_angstrom": 6.18, "energy_kcal_per_mol": -0.1}
{"distance_angstrom": 8.18, "energy_kcal_per_mol": 0.0}

bromomethane (CBr) and isobutane (CC(C)C), Br···H

{"distance_angstrom": 2.73, "energy_kcal_per_mol": -1.3}
{"distance_angstrom": 2.93, "energy_kcal_per_mol": -2.0}
{"distance_angstrom": 3.13, "energy_kcal_per_mol": -2.1}
{"distance_angstrom": 3.33, "energy_kcal_per_mol": -2.0}
{"distance_angstrom": 3.53, "energy_kcal_per_mol": -1.8}
{"distance_angstrom": 3.83, "energy_kcal_per_mol": -1.4}
{"distance_angstrom": 4.13, "energy_kcal_per_mol": -1.1}
{"distance_angstrom": 4.63, "energy_kcal_per_mol": -0.7}
{"distance_angstrom": 5.13, "energy_kcal_per_mol": -0.4}
{"distance_angstrom": 6.13, "energy_kcal_per_mol": -0.2}
{"distance_angstrom": 7.13, "energy_kcal_per_mol": -0.1}
{"distance_angstrom": 9.13, "energy_kcal_per_mol": 0.0}

cyanide ([C-]#N) and chloroform (ClC(Cl)Cl), N···H

{"distance_angstrom": 1.44, "energy_kcal_per_mol": -10.4}
{"distance_angstrom": 1.64, "energy_kcal_per_mol": -16.3}
{"distance_angstrom": 1.84, "energy_kcal_per_mol": -17.6}
{"distance_angstrom": 2.04, "energy_kcal_per_mol": -16.8}
{"distance_angstrom": 2.24, "energy_kcal_per_mol": -15.2}
{"distance_angstrom": 2.54, "energy_kcal_per_mol": -12.5}
{"distance_angstrom": 2.84, "energy_kcal_per_mol": -10.1}
{"distance_angstrom": 3.34, "energy_kcal_per_mol": -7.1}
{"distance_angstrom": 3.84, "energy_kcal_per_mol": -5.2}
{"distance_angstrom": 4.84, "energy_kcal_per_mol": -3.1}
{"distance_angstrom": 5.84, "energy_kcal_per_mol": -2.0}
{"distance_angstrom": 7.84, "energy_kcal_per_mol": -1.0}

C[P@@H]C(C)C and N-methylacetamide (CNC(C)=O), P···H

{"distance_angstrom": 2.22, "energy_kcal_per_mol": -3.1}
{"distance_angstrom": 2.42, "energy_kcal_per_mol": -4.9}
{"distance_angstrom": 2.62, "energy_kcal_per_mol": -5.3}
{"distance_angstrom": 2.82, "energy_kcal_per_mol": -5.0}
{"distance_angstrom": 3.02, "energy_kcal_per_mol": -4.5}
{"distance_angstrom": 3.32, "energy_kcal_per_mol": -3.6}
{"distance_angstrom": 3.62, "energy_kcal_per_mol": -2.8}
{"distance_angstrom": 4.12, "energy_kcal_per_mol": -1.8}
{"distance_angstrom": 4.62, "energy_kcal_per_mol": -1.2}
{"distance_angstrom": 5.62, "energy_kcal_per_mol": -0.6}
{"distance_angstrom": 6.62, "energy_kcal_per_mol": -0.3}
{"distance_angstrom": 8.62, "energy_kcal_per_mol": -0.1}

C[C@@H](S)CN and OC=O, N···H

{"distance_angstrom": 1.32, "energy_kcal_per_mol": -4.5}
{"distance_angstrom": 1.52, "energy_kcal_per_mol": -12.6}
{"distance_angstrom": 1.72, "energy_kcal_per_mol": -14.3}
{"distance_angstrom": 1.92, "energy_kcal_per_mol": -13.4}
{"distance_angstrom": 2.12, "energy_kcal_per_mol": -11.6}
{"distance_angstrom": 2.42, "energy_kcal_per_mol": -8.7}
{"distance_angstrom": 2.72, "energy_kcal_per_mol": -6.3}
{"distance_angstrom": 3.22, "energy_kcal_per_mol": -3.6}
{"distance_angstrom": 3.72, "energy_kcal_per_mol": -2.2}
{"distance_angstrom": 4.72, "energy_kcal_per_mol": -0.9}
{"distance_angstrom": 5.72, "energy_kcal_per_mol": -0.4}
{"distance_angstrom": 7.72, "energy_kcal_per_mol": -0.1}

N#C/C=C/CS and acetaldehyde (CC=O), S···O

{"distance_angstrom": 3.16, "energy_kcal_per_mol": -4.9}
{"distance_angstrom": 3.36, "energy_kcal_per_mol": -6.4}
{"distance_angstrom": 3.56, "energy_kcal_per_mol": -6.7}
{"distance_angstrom": 3.76, "energy_kcal_per_mol": -6.5}
{"distance_angstrom": 3.96, "energy_kcal_per_mol": -6.1}
{"distance_angstrom": 4.26, "energy_kcal_per_mol": -5.4}
{"distance_angstrom": 4.56, "energy_kcal_per_mol": -4.6}
{"distance_angstrom": 5.06, "energy_kcal_per_mol": -3.6}
{"distance_angstrom": 5.56, "energy_kcal_per_mol": -2.7}
{"distance_angstrom": 6.56, "energy_kcal_per_mol": -1.6}
{"distance_angstrom": 7.56, "energy_kcal_per_mol": -0.9}
{"distance_angstrom": 9.56, "energy_kcal_per_mol": -0.3}